## Conformers, calculated (gas phase, atoms numbered as in the SMILES, hydrogens last, ±0.4 kJ/mol)

### O=C[C@H]1CCC[C@@H](C2CC2)C1

conformer: shape, relative energy (kJ/mol)
1: O1-C2-C3-C4 -1°; C6-C7-C8-C9 -83°; C2 on C3 equatorial; C8 on C7 equatorial, 0.00
2: O1-C2-C3-C4 -3°; C6-C7-C8-C9 46°; C2 on C3 equatorial; C8 on C7 equatorial, 7.00
3: O1-C2-C3-C4 -3°; C6-C7-C8-C9 79°; C2 on C3 equatorial; C8 on C7 equatorial, 7.51
4: O1-C2-C3-C4 -156°; C6-C7-C8-C9 -66°; C2 on C3 axial; C8 on C7 axial, 24.01
5: O1-C2-C3-C4 0°; C6-C7-C8-C9 -151°, 24.28

### C=C(C)[C@H]1C(=O)NC(=O)[C@H]1C#N

1: C1-C2-C4-C5 127°, 0.00
2: C1-C2-C4-C5 -87°, 4.32
3: C1-C2-C4-C5 -12°, 5.41
4: C1-C2-C4-C5 -144°, 15.72

### FC[P@H]C1CCC1

1: F1-C2-P3-C4 50°; C2-P3-C4-C5 -168°, 0.00
2: F1-C2-P3-C4 50°; C2-P3-C4-C5 78°, 0.14
3: F1-C2-P3-C4 63°; C2-P3-C4-C5 -35°, 4.26
4: F1-C2-P3-C4 -81°; C2-P3-C4-C5 -162°, 5.33
5: F1-C2-P3-C4 59°; C2-P3-C4-C5 58°, 6.08

### NC(=O)NC(=S)NC(N)=O

1: H11-N1-C2-O3 11°; N1-C2-N4-C5 179°; C2-N4-C5-S6 -179°; N4-C5-N7-C8 -179°; C5-N7-C8-N9 1°; hydrogen bond N7-H···O3 1.82 Å, 0.00
2: H11-N1-C2-O3 -180°; N1-C2-N4-C5 -1°; C2-N4-C5-S6 1°; N4-C5-N7-C8 179°; C5-N7-C8-N9 1°, 14.01
3: H11-N1-C2-O3 -144°; N1-C2-N4-C5 18°; C2-N4-C5-S6 -170°; N4-C5-N7-C8 -176°; C5-N7-C8-N9 1°, 22.77
4: H11-N1-C2-O3 -160°; N1-C2-N4-C5 179°; C2-N4-C5-S6 -178°; N4-C5-N7-C8 174°; C5-N7-C8-N9 174°; hydrogen bond N7-H···O3 1.78 Å, 30.04

### N#CC[C@H]1CC[C@H]1[N+](=O)[O-]

1: C2-C3-C4-C5 69°; C6-C7-N8-O9 170°, 0.00
2: C2-C3-C4-C5 -47°; C6-C7-N8-O9 153°, 3.40
3: C2-C3-C4-C5 178°; C6-C7-N8-O9 -158°, 4.34
4: C2-C3-C4-C5 -175°; C6-C7-N8-O9 -147°, 7.63
5: C2-C3-C4-C5 -38°; C6-C7-N8-O9 176°, 9.91

### NC[C@H]1O[C@]23OCC[C@H]2NCC[C@H]3[C@H]1SCC1(N)CCCCC1

1: H24-N1-C2-C3 -53°; N1-C2-C3-O4 59°; C13-C14-S15-C16 -147°; C14-S15-C16-C17 95°; S15-C16-C17-N18 -55°; O4 on C5 equatorial; O6 on C5 axial; C8 on C9 equatorial; C14 on C13 equatorial; C16 on C17 equatorial; N18 on C17 axial, 0.00
2: H24-N1-C2-C3 -60°; N1-C2-C3-O4 65°; C13-C14-S15-C16 -144°; C14-S15-C16-C17 96°; S15-C16-C17-N18 56°; O4 on C5 equatorial; O6 on C5 axial; C8 on C9 equatorial; C14 on C13 equatorial; C16 on C17 equatorial; N18 on C17 axial, 0.09
3: H24-N1-C2-C3 -77°; N1-C2-C3-O4 169°; C13-C14-S15-C16 -142°; C14-S15-C16-C17 93°; S15-C16-C17-N18 179°; O4 on C5 equatorial; O6 on C5 axial; C8 on C9 equatorial; C14 on C13 equatorial; C16 on C17 equatorial; N18 on C17 axial, 3.87
4: H24-N1-C2-C3 -74°; N1-C2-C3-O4 -53°; C13-C14-S15-C16 -90°; C14-S15-C16-C17 163°; S15-C16-C17-N18 177°; O4 on C5 equatorial; O6 on C5 axial; C8 on C9 equatorial; C14 on C13 equatorial; C16 on C17 equatorial; N18 on C17 axial, 10.70
5: H24-N1-C2-C3 -174°; N1-C2-C3-O4 64°; C13-C14-S15-C16 -148°; C14-S15-C16-C17 150°; S15-C16-C17-N18 -63°; O4 on C5 equatorial; O6 on C5 axial; C8 on C9 equatorial; C14 on C13 equatorial; C16 on C17 equatorial; N18 on C17 axial, 15.77